## Reaction enthalpies from bond strengths, calculated (gas phase, 298.15 K, bond dissociation enthalpies in kcal/mol, from a machine-learned potential, ±0.5 kcal/mol)

N#CN1CCN(C2CC2)CC1 + N -> N#CN + C1CN(C2CC2)CCN1
Broken: C-N in N#CN1CCN(C2CC2)CC1 111.1, N-H in N 107.2
Formed: C-N in N#CN 116.9, N-H in C1CN(C2CC2)CCN1 95.3
ΔH = 218.3 - 212.2 = 6.1 kcal/mol

N#CN1CCN(CN)CC1 + F -> NF + CN1CCN(C#N)CC1
Broken: N-C in N#CN1CCN(CN)CC1 81.3, F-H in F 136.3
Formed: N-F in NF 69.7, C-H in CN1CCN(C#N)CC1 93.7
ΔH = 217.6 - 163.4 = 54.2 kcal/mol